**Calculated heats of reaction (isolated molecules, 298.15 K, ±0.6 kcal/mol)**

reaction	type	heat of reaction (kcal/mol)	ΔG (kcal/mol)
C=CCCCCCCN + hydrogen, [H][H] ⇌ CCCCCCCCN	hydrogenation of the C=C bond	-29.6	-21.2
C=CCCCCCCN + 1,3-butadiene, C=CC=C ⇌ NCCCCCCC1CC=CCC1	Diels-Alder reaction with 1,3-butadiene	-39.0	-23.8
C=CCCCCCCN + chlorine, ClCl ⇌ C=CCCCC(Cl)CCN + hydrogen chloride, Cl	chlorination of a saturated carbon	-32.5	-31.1
C=CCCCCCCN + methane, C ⇌ C=CCCCCCC + methylamine, CN	exchange of groups with methane	4.2	2.1
N#Cc1cscc1O + water, O ⇌ NC(=O)c1cscc1O	addition of water to the C≡N bond	-25.2	-13.9
N#Cc1cscc1O + nitric acid, O[N+](=O)[O-] ⇌ N#Cc1csc([N+](=O)[O-])c1O + water, O	nitration of the aromatic ring with nitric acid	-30.2	-28.2
N#Cc1cscc1O + chlorine, ClCl ⇌ N#Cc1csc(Cl)c1O + hydrogen chloride, Cl	chlorination of the aromatic ring	-25.6	-25.1
N#Cc1cscc1O + chlorine, ClCl ⇌ N#Cc1c(O)csc1Cl + hydrogen chloride, Cl	chlorination of the aromatic ring	-25.5	-25.1
CC1CCCC(C)C1 + chlorine, ClCl ⇌ CC1CC(C)CC(Cl)C1 + hydrogen chloride, Cl	chlorination of a saturated carbon	-32.5	-32.0
CC1CCCC(C)C1 + chlorine, ClCl ⇌ CC1CCCC(C)(Cl)C1 + hydrogen chloride, Cl	chlorination of a saturated carbon	-34.1	-33.1
OCc1nnno1 + methane, C ⇌ methanol, CO + Cc1nnno1	exchange of groups with methane	1.5	-0.4
OCc1nnno1 + chlorine, ClCl ⇌ OC(Cl)c1nnno1 + hydrogen chloride, Cl	chlorination of a saturated carbon	-28.8	-27.9
OCc1nnno1 ⇌ O=Cc1nnno1 + hydrogen, [H][H]	loss of hydrogen from the alcohol	23.7	15.4
N#CCCCCC#N + chlorine, ClCl ⇌ N#CCCCC(Cl)C#N + hydrogen chloride, Cl	chlorination of a saturated carbon	-23.5	-23.5
N#CCCCCC#N + water, O ⇌ N#CCCCCC(N)=O	addition of water to the C≡N bond	-18.5	-7.0
N#CCCCCC#N + chlorine, ClCl ⇌ N#CCCC(Cl)CC#N + hydrogen chloride, Cl	chlorination of a saturated carbon	-29.0	-28.8
N#CCCCCC#N + methane, C ⇌ acetonitrile, CC#N + CCCCC#N	exchange of groups with methane	1.8	-0.2
CSCCCSC + hydrogen peroxide, OO ⇌ CSCCCS(C)=O + water, O	oxidation of the sulfur atom with hydrogen peroxide	-53.0	-51.6
CSCCCSC + methane, C ⇌ CCCSC + dimethyl sulfide, CSC	exchange of groups with methane	3.7	1.1
CSCCCSC + chlorine, ClCl ⇌ CSCCCSCCl + hydrogen chloride, Cl	chlorination of a saturated carbon	-27.4	-26.9
CSCCCSC + methane, C ⇌ 2 CCSC	exchange of groups with methane	3.4	0.4